**Geometry (calculated, gas phase, Å, at the energy minimum)**

CN(C/C=N/O)c1ccc(NC(=O)c2ccccc2)cc1, C16H17N3O2

38
C16H17N3O2
C 3.00 -0.15 3.68
N 2.09 0.86 3.16
C 1.32 1.54 4.19
C 0.24 0.67 4.77
N 0.31 0.35 6.00
O -0.75 -0.49 6.36
C 1.46 0.58 1.94
C 1.89 -0.48 1.13
C 1.30 -0.72 -0.10
C 0.26 0.08 -0.58
N -0.29 -0.24 -1.83
C -1.27 0.41 -2.52
O -1.81 1.43 -2.14
C -1.64 -0.23 -3.82
C -2.19 0.60 -4.80
C -2.56 0.07 -6.04
C -2.39 -1.29 -6.30
C -1.86 -2.12 -5.32
C -1.49 -1.59 -4.08
C -0.18 1.14 0.22
C 0.41 1.37 1.46
H 2.52 -1.12 3.83
H 3.38 0.19 4.64
H 3.84 -0.28 3.01
H 2.00 1.83 4.99
H 0.89 2.45 3.78
H -0.56 0.29 4.14
H -0.59 -0.64 7.30
H 2.68 -1.14 1.45
H 1.65 -1.55 -0.70
H 0.15 -1.01 -2.30
H -2.33 1.64 -4.58
H -2.97 0.72 -6.79
H -2.68 -1.69 -7.25
H -1.75 -3.18 -5.51
H -1.11 -2.26 -3.32
H -0.99 1.77 -0.12
H 0.03 2.20 2.03

Rotational constants (GHz): 0.874, 0.098, 0.096

C[C@](CBr)(C[N+](=O)[O-])c1cccc2c1O[C@](C)(NN)SC2, C13H18BrN3O3S

39
C13H18BrN3O3S
C 0.76 -3.12 -0.82
C 0.39 -1.80 -0.16
C 1.65 -1.25 0.54
Br 2.96 -0.59 -0.73
C -0.71 -2.06 0.90
N -0.17 -2.69 2.14
O 0.08 -1.94 3.08
O 0.02 -3.89 2.14
C -0.20 -0.79 -1.15
C -0.42 -1.13 -2.48
C -0.94 -0.22 -3.39
C -1.26 1.06 -2.96
C -1.07 1.44 -1.64
C -0.54 0.51 -0.74
O -0.35 0.78 0.59
C -0.25 2.14 1.06
C 1.07 2.73 0.60
N -0.35 2.10 2.49
N 0.66 1.27 3.06
S -1.70 3.09 0.52
C -1.41 2.86 -1.25
H -0.11 -3.59 -1.28
H 1.52 -2.97 -1.58
H 1.15 -3.81 -0.07
H 1.44 -0.41 1.20
H 2.15 -2.04 1.09
H -1.18 -1.14 1.22
H -1.44 -2.76 0.50
H -0.16 -2.12 -2.83
H -1.09 -0.51 -4.42
H -1.66 1.78 -3.66
H 1.13 3.77 0.91
H 1.16 2.67 -0.48
H 1.88 2.16 1.05
H -1.28 1.78 2.74
H 0.33 0.32 3.18
H 0.89 1.66 3.96
H -0.63 3.54 -1.58
H -2.33 3.16 -1.74

Rotational constants (GHz): 0.285, 0.212, 0.182

CC(C)[C@H](N)C(=O)NCCO, C7H16N2O2

27
C7H16N2O2
C 2.72 1.85 0.46
C 1.47 1.03 0.74
C 0.29 1.93 1.08
C 1.16 0.10 -0.44
N 0.85 0.76 -1.71
C 0.06 -0.88 -0.05
O 0.05 -1.40 1.06
N -0.86 -1.13 -1.00
C -1.88 -2.16 -0.88
C -2.95 -1.86 0.15
O -2.57 -2.18 1.47
H 3.58 1.21 0.24
H 2.58 2.53 -0.38
H 2.98 2.46 1.33
H 1.66 0.38 1.59
H -0.61 1.35 1.28
H 0.08 2.64 0.28
H 0.51 2.52 1.97
H 2.04 -0.53 -0.61
H 1.70 1.06 -2.17
H 0.29 1.59 -1.56
H -0.68 -0.67 -1.88
H -1.41 -3.12 -0.63
H -2.34 -2.25 -1.86
H -3.83 -2.48 -0.07
H -3.25 -0.81 0.06
H -1.64 -1.94 1.56

Rotational constants (GHz): 2.074, 0.594, 0.532

C[P@H]CC1CC1, C5H11P

17
C5H11P
C 2.13 -0.20 0.86
P 1.97 -0.06 -0.97
C 0.21 0.46 -1.17
C -0.83 -0.32 -0.41
C -2.20 0.27 -0.21
C -1.25 0.12 0.96
H 2.12 0.80 1.29
H 1.33 -0.79 1.31
H 3.09 -0.66 1.09
H 1.76 -1.43 -1.24
H 0.01 0.43 -2.24
H 0.15 1.52 -0.89
H -0.80 -1.39 -0.57
H -3.05 -0.39 -0.25
H -2.37 1.26 -0.59
H -0.80 1.02 1.35
H -1.48 -0.63 1.70

Rotational constants (GHz): 5.686, 1.662, 1.391

c1ccc([C@H]2CC[C@H](C3CCC3)C2)cc1, C15H20

35
C15H20
C -2.49 1.40 3.99
C -2.38 0.25 3.22
C -1.43 0.18 2.21
C -0.57 1.26 1.95
C 0.47 1.17 0.87
C 1.58 0.14 1.19
C 2.00 -0.40 -0.17
C 0.67 -0.55 -0.90
C 0.78 -0.79 -2.38
C -0.50 -1.08 -3.20
C 0.32 -2.07 -4.05
C 1.35 -2.13 -2.90
C -0.08 0.73 -0.52
C -0.70 2.40 2.73
C -1.65 2.48 3.75
H -3.23 1.46 4.78
H -3.03 -0.59 3.40
H -1.35 -0.72 1.61
H 0.93 2.15 0.77
H 1.16 -0.67 1.79
H 2.40 0.58 1.76
H 2.57 -1.34 -0.11
H 2.62 0.33 -0.70
H 0.14 -1.41 -0.46
H 1.32 0.04 -2.85
H -1.23 -1.61 -2.58
H -1.00 -0.25 -3.70
H -0.15 -2.99 -4.37
H 0.75 -1.57 -4.92
H 1.10 -2.93 -2.20
H 2.40 -2.19 -3.15
H 0.15 1.51 -1.26
H -1.16 0.60 -0.51
H -0.04 3.24 2.55
H -1.73 3.38 4.35

Rotational constants (GHz): 1.558, 0.265, 0.248